Proton affinities, calculated (gas phase, 298.15 K, ±0.6 kcal/mol):

**O=C(O)CC=Cc1cccc(-c2ccccc2)c1**

{"ion_formed": "OC(=[OH+])CC=Cc1cccc(-c2ccccc2)c1", "atom": "O", "proton_affinity_kcal_per_mol": 201.2}

**O=C(O)CC=Cc1cccc(C(=O)O)c1**

{"ion_formed": "O=C(O)CC=Cc1cccc(C(O)=[OH+])c1", "atom": "O", "proton_affinity_kcal_per_mol": 209.0}
{"ion_formed": "O=C(O)c1cccc(C=CCC(O)=[OH+])c1", "atom": "O", "proton_affinity_kcal_per_mol": 197.0}

**O=C(O)CC=Cc1ccccc1**

{"ion_formed": "OC(=[OH+])CC=Cc1ccccc1", "atom": "O", "proton_affinity_kcal_per_mol": 198.4}

**O=C(O)Cc1cccc(C=Cc2cccs2)c1**

{"ion_formed": "OC(=[OH+])Cc1cccc(C=Cc2cccs2)c1", "atom": "O", "proton_affinity_kcal_per_mol": 201.1}

**O=C(O)c1cccc(C=CC2CC2)c1**

{"ion_formed": "OC(=[OH+])c1cccc(C=CC2CC2)c1", "atom": "O", "proton_affinity_kcal_per_mol": 200.2}

**O=C(O)c1cccc(C=CCO)c1**

{"ion_formed": "OCC=Cc1cccc(C(O)=[OH+])c1", "atom": "O", "proton_affinity_kcal_per_mol": 200.6}
{"ion_formed": "O=C(O)c1cccc(C=CC[OH2+])c1", "atom": "O", "proton_affinity_kcal_per_mol": 191.6}

**O=C(O)c1cccc(C=CCc2ccccc2)c1**

{"ion_formed": "OC(=[OH+])c1cccc(C=CCc2ccccc2)c1", "atom": "O", "proton_affinity_kcal_per_mol": 205.9}

**O=C(O)c1cccc(C=CS)c1**

{"ion_formed": "OC(=[OH+])c1cccc(C=CS)c1", "atom": "O", "proton_affinity_kcal_per_mol": 199.1}
{"ion_formed": "O=C(O)c1cccc(C=C[SH2+])c1", "atom": "S", "proton_affinity_kcal_per_mol": 187.6}

**O=Cc1cccc(C=CCc2ccccc2)c1**

{"ion_formed": "[OH+]=Cc1cccc(C=CCc2ccccc2)c1", "atom": "O", "proton_affinity_kcal_per_mol": 206.7}

**OB(O)c1cccc(C=CC2CC2)c1**

{"ion_formed": "OB([OH2+])c1cccc(C=CC2CC2)c1", "atom": "O", "proton_affinity_kcal_per_mol": 186.5}